## Computed conformers (gas phase, atoms numbered as in the SMILES, hydrogens last, from a machine-learned potential, ±0.1 kcal/mol)

### COc1ccc(/C=C/OCNC(C)=O)cc1

conformer: shape | energy above the lowest (kcal/mol)
- 1: C1-O2-C3-C4 -1°; C5-C6-C7-C8 169°; C7-C8-O9-C10 -162°; C8-O9-C10-N11 70°; O9-C10-N11-C12 -94° | 0.00
- 2: C1-O2-C3-C4 179°; C5-C6-C7-C8 16°; C7-C8-O9-C10 -2°; C8-O9-C10-N11 -77°; O9-C10-N11-C12 118° | 0.01
- 3: C1-O2-C3-C4 0°; C5-C6-C7-C8 -170°; C7-C8-O9-C10 164°; C8-O9-C10-N11 -70°; O9-C10-N11-C12 96° | 0.07
- 4: C1-O2-C3-C4 179°; C5-C6-C7-C8 -159°; C7-C8-O9-C10 -2°; C8-O9-C10-N11 -77°; O9-C10-N11-C12 117° | 0.22
- 5: C1-O2-C3-C4 1°; C5-C6-C7-C8 -160°; C7-C8-O9-C10 1°; C8-O9-C10-N11 179°; O9-C10-N11-C12 180° | 3.36

### COc1ccc(/C=C/OCO)cc1

- 1: C1-O2-C3-C4 1°; C5-C6-C7-C8 -154°; C7-C8-O9-C10 11°; C8-O9-C10-O11 -74°; O9-C10-O11-H23 -64° | 0.00
- 2: C1-O2-C3-C4 -1°; C5-C6-C7-C8 -165°; C7-C8-O9-C10 -173°; C8-O9-C10-O11 -67°; O9-C10-O11-H23 -63° | 0.28
- 3: C1-O2-C3-C4 2°; C5-C6-C7-C8 -22°; C7-C8-O9-C10 173°; C8-O9-C10-O11 67°; O9-C10-O11-H23 64° | 0.43
- 4: C1-O2-C3-C4 -180°; C5-C6-C7-C8 153°; C7-C8-O9-C10 -5°; C8-O9-C10-O11 -73°; O9-C10-O11-H23 66° | 1.17
- 5: C1-O2-C3-C4 180°; C5-C6-C7-C8 21°; C7-C8-O9-C10 -1°; C8-O9-C10-O11 177°; O9-C10-O11-H23 63° | 1.56